Calculated effects of one substituent (gas phase, 298.15 K, ±0.6 kcal/mol)

**Bond dissociation enthalpy**

substituent: molecule | product | bond dissociation enthalpy (kcal/mol)
carbamoyl: NC(=O)c1ccc2nc(N)[nH]c2c1 | NC(=O)c1[c]c2[nH]c(N)nc2cc1 + [H] | 112.8
isopropyl: CC(C)c1ccc2nc(N)[nH]c2c1 | CC(C)c1[c]c2[nH]c(N)nc2cc1 + [H] | 112.8
vinyl: C=Cc1ccc2nc(N)[nH]c2c1 | C=Cc1[c]c2[nH]c(N)nc2cc1 + [H] | 113.1
H: Nc1nc2ccccc2[nH]1 | Nc1nc2ccc[c]c2[nH]1 + [H] | 113.3
phenyl: Nc1nc2ccc(-c3ccccc3)cc2[nH]1 | Nc1nc2ccc(-c3ccccc3)[c]c2[nH]1 + [H] | 113.4
methoxy: COc1ccc2nc(N)[nH]c2c1 | COc1[c]c2[nH]c(N)nc2cc1 + [H] | 113.5
acetoxy: CC(=O)Oc1ccc2nc(N)[nH]c2c1 | CC(=O)Oc1[c]c2[nH]c(N)nc2cc1 + [H] | 113.8
methylthio: CSc1ccc2nc(N)[nH]c2c1 | CSc1[c]c2[nH]c(N)nc2cc1 + [H] | 114.1
bromo: Nc1nc2ccc(Br)cc2[nH]1 | Nc1nc2ccc(Br)[c]c2[nH]1 + [H] | 114.6
methoxycarbonyl: COC(=O)c1ccc2nc(N)[nH]c2c1 | COC(=O)c1[c]c2[nH]c(N)nc2cc1 + [H] | 114.6
chloro: Nc1nc2ccc(Cl)cc2[nH]1 | Nc1nc2ccc(Cl)[c]c2[nH]1 + [H] | 115.1
fluoro: Nc1nc2ccc(F)cc2[nH]1 | Nc1nc2ccc(F)[c]c2[nH]1 + [H] | 115.9

tert-butyl: CN(C)c1ccc(C(C)(C)C)s1 | CN(C)c1c[c]c(C(C)(C)C)s1 + [H] | 114.1
phenyl: CN(C)c1ccc(-c2ccccc2)s1 | CN(C)c1c[c]c(-c2ccccc2)s1 + [H] | 114.3
acetyl: CC(=O)c1ccc(N(C)C)s1 | CC(=O)c1[c]cc(N(C)C)s1 + [H] | 114.5
aminomethyl: CN(C)c1ccc(CN)s1 | CN(C)c1c[c]c(CN)s1 + [H] | 114.6
benzyl: CN(C)c1ccc(Cc2ccccc2)s1 | CN(C)c1c[c]c(Cc2ccccc2)s1 + [H] | 114.7
hydroxymethyl: CN(C)c1ccc(CO)s1 | CN(C)c1c[c]c(CO)s1 + [H] | 114.7
cyclopropyl: CN(C)c1ccc(C2CC2)s1 | CN(C)c1c[c]c(C2CC2)s1 + [H] | 114.8
methylthio: CSc1ccc(N(C)C)s1 | CSc1[c]cc(N(C)C)s1 + [H] | 115.3
mercapto: CN(C)c1ccc(S)s1 | CN(C)c1c[c]c(S)s1 + [H] | 115.5
carboxy: CN(C)c1ccc(C(=O)O)s1 | CN(C)c1c[c]c(C(=O)O)s1 + [H] | 116.1
bromo: CN(C)c1ccc(Br)s1 | CN(C)c1c[c]c(Br)s1 + [H] | 116.2
cyano: CN(C)c1ccc(C#N)s1 | CN(C)c1c[c]c(C#N)s1 + [H] | 116.3

**Imine formation with methylamine with CN**

substituent: molecule | product | reaction enthalpy (kcal/mol)
methylsulfonyl: CC(=O)Nc1cccc(C(=O)CS(C)(=O)=O)c1 | CN=C(CS(C)(=O)=O)c1cccc(NC(C)=O)c1 + O | -2.1
bromo: CC(=O)Nc1cccc(C(=O)CBr)c1 | CN=C(CBr)c1cccc(NC(C)=O)c1 + O | -1.4
carbamoyl: CC(=O)Nc1cccc(C(=O)CC(N)=O)c1 | CN=C(CC(N)=O)c1cccc(NC(C)=O)c1 + O | -1.1
fluoro: CC(=O)Nc1cccc(C(=O)CF)c1 | CN=C(CF)c1cccc(NC(C)=O)c1 + O | -1.1
methoxycarbonyl: COC(=O)CC(=O)c1cccc(NC(C)=O)c1 | CN=C(CC(=O)OC)c1cccc(NC(C)=O)c1 + O | -0.7
dimethylamino: CC(=O)Nc1cccc(C(=O)CN(C)C)c1 | CN=C(CN(C)C)c1cccc(NC(C)=O)c1 + O | 0.0
methoxy: COCC(=O)c1cccc(NC(C)=O)c1 | CN=C(COC)c1cccc(NC(C)=O)c1 + O | 0.3
methylthio: CSCC(=O)c1cccc(NC(C)=O)c1 | CN=C(CSC)c1cccc(NC(C)=O)c1 + O | 0.3
isopropyl: CC(=O)Nc1cccc(C(=O)CC(C)C)c1 | CN=C(CC(C)C)c1cccc(NC(C)=O)c1 + O | 0.3
tert-butyl: CC(=O)Nc1cccc(C(=O)CC(C)(C)C)c1 | CN=C(CC(C)(C)C)c1cccc(NC(C)=O)c1 + O | 0.4
ethyl: CCCC(=O)c1cccc(NC(C)=O)c1 | CCCC(=NC)c1cccc(NC(C)=O)c1 + O | 0.6
methyl: CCC(=O)c1cccc(NC(C)=O)c1 | CCC(=NC)c1cccc(NC(C)=O)c1 + O | 1.3